# Computed electron affinities of radicals (gas phase, 298.15 K, machine-learned potential, ±0.6 kcal/mol)

| radical | anion | electron affinity (kcal/mol) |
| --- | --- | --- |
| N#C[C]1CC1(N)C#Cc1ncnn1C(F)F | N#C[C-]1CC1(N)C#Cc1ncnn1C(F)F | 66.3 |
| N#CC1CC1([NH])C#Cc1ncnn1C(F)F | N#CC1CC1([NH-])C#Cc1ncnn1C(F)F | 52.9 |